Calculated positions (Å), relaxed molecules. Atoms in the order of the SMILES, hydrogens last

# CC(C)[C@H]1COC(=O)[C@H]1CCO

28
CC(C)[C@H]1COC(=O)[C@H]1CCO
C 1.726 1.369 -2.035
C 0.649 0.572 -1.305
C -0.724 1.194 -1.543
C 1.015 0.421 0.178
C 0.861 1.714 0.979
O -0.477 1.694 1.513
C -0.963 0.440 1.505
O -2.073 0.196 1.902
C 0.095 -0.512 0.982
C -0.392 -1.780 0.288
C -1.108 -2.783 1.191
O -2.474 -2.506 1.384
H 1.780 2.395 -1.668
H 2.710 0.914 -1.910
H 1.509 1.416 -3.101
H 0.643 -0.435 -1.731
H -0.771 2.213 -1.158
H -1.529 0.627 -1.076
H -0.930 1.235 -2.612
H 2.046 0.070 0.236
H 0.955 2.620 0.387
H 1.558 1.760 1.817
H 0.645 -0.815 1.883
H 0.492 -2.270 -0.129
H -1.051 -1.541 -0.547
H -1.065 -3.765 0.724
H -0.577 -2.855 2.150
H -2.545 -1.591 1.692

# O=CCOC(=S)CB(O)O

17
O=CCOC(=S)CB(O)O
O 1.945 -0.651 -1.038
C 2.210 -1.235 -0.018
C 1.210 -1.517 1.074
O -0.034 -0.913 0.804
C -0.146 0.418 1.007
S 1.010 1.350 1.678
C -1.443 0.892 0.466
B -1.450 1.020 -1.125
O -2.554 1.619 -1.651
O -0.482 0.582 -1.959
H 3.223 -1.628 0.164
H 1.028 -2.592 1.106
H 1.619 -1.190 2.031
H -1.697 1.857 0.897
H -2.228 0.178 0.730
H -2.504 1.656 -2.609
H 0.290 0.157 -1.560

# Nc1ccc(-c2cccc(/C=C\C=O)c2)cc1

30
Nc1ccc(-c2cccc(/C=C\C=O)c2)cc1
N 0.996 -5.030 -1.035
C 0.924 -3.650 -0.858
C 0.187 -3.103 0.195
C 0.067 -1.728 0.332
C 0.674 -0.852 -0.571
C 0.552 0.611 -0.414
C 1.613 1.462 -0.741
C 1.482 2.839 -0.615
C 0.300 3.391 -0.142
C -0.762 2.560 0.229
C -1.997 3.164 0.748
C -2.763 2.695 1.749
C -2.416 1.554 2.608
O -3.194 1.066 3.400
C -0.631 1.180 0.062
C 1.407 -1.409 -1.623
C 1.530 -2.782 -1.768
H 0.850 -5.568 -0.198
H 1.806 -5.346 -1.542
H -0.288 -3.759 0.913
H -0.489 -1.333 1.172
H 2.546 1.040 -1.088
H 2.309 3.484 -0.878
H 0.199 4.463 -0.043
H -2.306 4.084 0.266
H -3.684 3.199 2.009
H -1.384 1.176 2.531
H -1.482 0.542 0.259
H 1.868 -0.760 -2.355
H 2.087 -3.187 -2.602

C11=C12 Z: C10 and C13 on the same side